Tautomeric equilibria, computed (isolated molecules, 298.15 K, machine-learned potential, ±2 kJ/mol)

tautomer A: tautomer B, ΔH (A to B) (kJ/mol), ΔG (A to B) (kJ/mol), B at equilibrium (%)
- CC(=O)CC[SiH3]: CC(O)=CC[SiH3], 40.2, 43.7, <1
- CC(=O)CC[SiH3]: C=C(O)CC[SiH3], 50.2, 55.2, <1
- CC(=O)CCc1ccccc1: C=C(O)CCc1ccccc1, 49.3, 50.8, <1
- CC(=O)CCc1ccccc1: CC(O)=CCc1ccccc1, 44.0, 44.8, <1
- CC(=O)CCc1ccncc1: CC(O)=CCc1ccncc1, 46.2, 46.9, <1
- CC(=O)CCc1ccncc1: C=C(O)CCc1ccncc1, 48.9, 50.5, <1